Molecules relaxed and distorted: calculated positions (Å); atoms in the order of the SMILES, hydrogens last

C/C(=C/CN)C1CCC1

328 meV higher:
24
positions
C -0.824 -1.878 0.867
C 0.068 -0.855 0.235
C 1.246 -1.236 -0.287
C 2.300 -0.398 -1.001
N 2.603 -0.988 -2.299
C -0.483 0.520 0.125
C -0.529 1.443 1.434
C -1.800 2.082 0.837
C -1.972 0.813 -0.071
H -0.291 -2.811 1.011
H -1.748 -2.017 0.316
H -1.115 -1.466 1.863
H 1.557 -2.276 -0.131
H 3.210 -0.371 -0.417
H 1.914 0.647 -1.092
H 3.326 -0.510 -2.772
H 1.728 -1.037 -2.889
H 0.107 1.141 -0.627
H -0.807 0.801 2.248
H 0.350 2.044 1.638
H -2.590 2.314 1.513
H -1.546 2.935 0.242
H -2.556 0.101 0.465
H -2.332 1.033 -1.060

Relaxed:
24
positions
C -0.813 -1.851 0.876
C 0.070 -0.848 0.189
C 1.262 -1.232 -0.291
C 2.278 -0.396 -1.003
N 2.596 -1.019 -2.292
C -0.444 0.557 0.114
C -0.515 1.411 1.409
C -1.787 2.076 0.841
C -1.957 0.844 -0.073
H -0.301 -2.804 0.994
H -1.727 -2.025 0.306
H -1.118 -1.504 1.865
H 1.549 -2.273 -0.180
H 3.199 -0.383 -0.415
H 1.945 0.641 -1.089
H 3.314 -0.493 -2.772
H 1.776 -1.010 -2.884
H 0.103 1.128 -0.634
H -0.750 0.790 2.273
H 0.344 2.037 1.642
H -2.592 2.312 1.532
H -1.540 2.966 0.263
H -2.566 0.087 0.418
H -2.319 0.992 -1.088

N#CC#CCCC(=O)O

Relaxed:
14
positions
N -0.153 4.316 -2.910
C -0.007 3.289 -2.389
C 0.166 2.073 -1.771
C 0.326 1.001 -1.237
C 0.505 -0.284 -0.575
C -0.297 -0.364 0.719
C -0.097 -1.692 1.396
O 0.611 -2.576 0.996
O -0.816 -1.779 2.529
H 1.563 -0.439 -0.365
H 0.203 -1.084 -1.250
H -0.004 0.421 1.416
H -1.363 -0.228 0.535
H -0.636 -2.651 2.904

1557 meV higher:
14
positions
N -0.119 4.374 -2.900
C -0.003 3.233 -2.369
C 0.171 2.052 -1.730
C 0.344 0.937 -1.304
C 0.507 -0.237 -0.624
C -0.255 -0.315 0.621
C -0.096 -1.718 1.401
O 0.632 -2.467 0.942
O -0.778 -1.831 2.528
H 1.475 -0.483 -0.378
H 0.183 -1.181 -1.255
H 0.060 0.380 1.431
H -1.383 -0.258 0.487
H -0.674 -2.676 2.879